Calculated effects of one substituent (gas phase, 298.15 K, machine-learned potential, ±0.02 eV)

**Condensation of the acid with methylamine with CN**

| substituent | molecule | product | reaction enthalpy (eV) |
| --- | --- | --- | --- |
| difluoromethyl | CP(C)NC(C(=O)O)C(F)F | CNC(=O)C(NP(C)C)C(F)F + O | -0.447 |
| benzyl | CP(C)NC(Cc1ccccc1)C(=O)O | CNC(=O)C(Cc1ccccc1)NP(C)C + O | -0.409 |
| 2-thienyl | CP(C)NC(C(=O)O)c1cccs1 | CNC(=O)C(NP(C)C)c1cccs1 + O | -0.385 |
| H | CP(C)NCC(=O)O | CNC(=O)CNP(C)C + O | -0.348 |
| 4-nitrophenyl | CP(C)NC(C(=O)O)c1ccc([N+](=O)[O-])cc1 | CNC(=O)C(NP(C)C)c1ccc([N+](=O)[O-])cc1 + O | -0.347 |

**Deprotonation enthalpy**

| substituent | molecule | product | deprotonation enthalpy (eV) |
| --- | --- | --- | --- |
| formyl | O=CCNc1ccccc1 | O=C[CH-]Nc1ccccc1 | 15.262 |
| acetyl | CC(=O)CNc1ccccc1 | CC(=O)[CH-]Nc1ccccc1 | 15.379 |
| methoxycarbonyl | COC(=O)CNc1ccccc1 | COC(=O)[CH-]Nc1ccccc1 | 15.698 |
| cyano | N#CCNc1ccccc1 | N#C[CH-]Nc1ccccc1 | 15.732 |
| carbamoyl | NC(=O)CNc1ccccc1 | NC(=O)[CH-]Nc1ccccc1 | 15.841 |

**Proton affinity**

| substituent | molecule | product | proton affinity (eV) |
| --- | --- | --- | --- |
| dihydroxyboryl | COP(=O)(O)OCB(O)O | COP(O)(=[OH+])OCB(O)O | 8.997 |
| 4-pyridyl | COP(=O)(O)OCc1ccncc1 | COP(O)(=[OH+])OCc1ccncc1 | 9.081 |
| isopropyl | COP(=O)(O)OCC(C)C | COP(O)(=[OH+])OCC(C)C | 9.167 |
| methoxy | COCOP(=O)(O)OC | COCOP(O)(=[OH+])OC | 9.194 |
| phenyl | COP(=O)(O)OCc1ccccc1 | COP(O)(=[OH+])OCc1ccccc1 | 9.321 |